A distorted molecule: calculated forces (eV/Å, ±0.009) and positions (Å); atoms in the order of the SMILES, hydrogens last

C=C(C)CC(=N)OCC(F)F:

Energy above the relaxed shape: 3.817 eV

{"atoms": ["C", "C", "C", "C", "C", "N", "O", "C", "C", "F", "F", "H", "H", "H", "H", "H", "H", "H", "H", "H", "H", "H"],
 "forces": [[-6.052, 7.944, 3.065], [4.678, -8.009, -0.406], [1.791, 2.277, 0.216], [1.531, 2.086, -0.28], [4.406, 2.911, -5.932], [2.422, -8.073, 2.994], [-1.85, -0.121, 0.285], [5.978, 2.732, 2.049], [1.782, -3.757, -2.153], [-0.242, -0.904, 0.898], [0.151, 1.764, -1.484], [2.144, -1.277, 0.551], [0.547, -0.707, 0.144], [-0.539, -0.187, -1.726], [0.01, -2.553, 0.963], [-1.825, 1.164, -1.301], [-0.655, -0.922, 0.411], [-1.068, -0.214, -0.015], [-5.947, 5.576, 0.041], [-0.188, -0.309, 1.729], [-3.672, 0.108, -0.003], [-3.403, 0.476, -0.047]],
 "positions": [[-1.162, 2.843, 0.173], [-0.816, 2.019, -0.678], [-1.568, 1.262, -1.694], [0.511, 1.215, -0.243], [0.367, -0.047, 0.67], [-0.678, -0.416, 1.115], [1.552, -0.758, 0.454], [1.575, -2.047, 1.06], [0.846, -3.08, 0.464], [1.3, -3.175, -0.849], [1.041, -4.286, 1.211], [-2.222, 3.392, -0.022], [-0.629, 3.425, 0.909], [-0.822, 1.314, -2.456], [-1.772, 0.283, -1.483], [-2.484, 1.728, -1.787], [1.138, 1.054, -1.148], [1.257, 1.892, 0.266], [-1.324, 0.192, 1.148], [1.199, -1.875, 2.024], [2.817, -2.271, 1.097], [-0.151, -2.969, 0.397]]}